Computed geometry (gas phase, Å, at the energy minimum):

CCC[C@@H](Cl)Oc1ccccc1, C10H13ClO

Rotational constants (GHz): 1.288, 0.452, 0.362

25
CCC[C@@H](Cl)Oc1ccccc1
C -0.920 3.642 -1.592
C -0.469 2.239 -1.212
C 0.475 2.258 -0.017
C 0.958 0.876 0.349
Cl 2.157 1.001 1.702
O -0.135 0.115 0.727
C -0.030 -1.255 0.719
C -1.233 -1.936 0.884
C -1.244 -3.322 0.882
C -0.058 -4.035 0.717
C 1.134 -3.345 0.561
C 1.163 -1.951 0.564
H -1.610 3.620 -2.434
H -1.426 4.125 -0.756
H -0.070 4.265 -1.870
H 0.031 1.769 -2.063
H -1.334 1.619 -0.975
H -0.021 2.687 0.856
H 1.349 2.874 -0.232
H 1.502 0.401 -0.468
H -2.141 -1.364 1.008
H -2.180 -3.846 1.007
H -0.067 -5.115 0.716
H 2.062 -3.887 0.447
H 2.107 -1.435 0.479

CCC[C@@H](Cl)P(C)C, C6H14ClP

Rotational constants (GHz): 2.146, 0.780, 0.678

22
CCC[C@@H](Cl)P(C)C
C -3.154 -0.407 -1.461
C -1.671 -0.101 -1.605
C -0.919 -0.312 -0.298
C 0.583 -0.090 -0.401
Cl 0.915 1.633 -0.838
P 1.472 -0.676 1.113
C 1.010 0.617 2.326
C 3.183 -0.151 0.728
H -3.313 -1.436 -1.137
H -3.617 0.249 -0.722
H -3.679 -0.268 -2.405
H -1.233 -0.742 -2.374
H -1.533 0.928 -1.939
H -1.326 0.345 0.474
H -1.071 -1.340 0.045
H 0.983 -0.667 -1.237
H -0.045 0.530 2.582
H 1.210 1.619 1.948
H 1.588 0.452 3.234
H 3.811 -0.354 1.595
H 3.565 -0.737 -0.107
H 3.239 0.908 0.480